Calculated enthalpies of isomers of C18H34N2O2 (isolated molecules, 298.15 K, from a machine-learned potential, ±0.3 kcal/mol):

isomer: enthalpy above the lowest of these (kcal/mol)
CC(=O)CC(C)(C)[C@H]1CCC[C@H](C[C@@H]2CCCN[C@@H]2NO)C1: 7.7
CC(=O)CC(C)(C)[C@H]1CCC[C@H](C[C@@H]2CCCN[C@H]2NO)C1: 6.4
CC(=O)CC(C)(C)[C@H]1CCC[C@@H](C[C@H]2CCCN[C@@H]2NO)C1: 0.0
CC(=O)CC(C)(C)[C@H]1CCC[C@H](C[C@H]2CCCN[C@@H]2NO)C1: 5.3